Conformers, computed (gas phase, atoms numbered as in the SMILES, hydrogens last, ±0.1 kcal/mol)

C=C(C)[C@H]1CC[C@H](C(C)C)C1=O:

conformer	shape	ΔE (kcal/mol)
1	C1-C2-C4-C5 116°; C6-C7-C8-C9 -59°	0.00
2	C1-C2-C4-C5 -9°; C6-C7-C8-C9 65°	0.04
3	C1-C2-C4-C5 116°; C6-C7-C8-C9 171°	0.75
4	C1-C2-C4-C5 116°; C6-C7-C8-C9 163°	0.81
5	C1-C2-C4-C5 -116°; C6-C7-C8-C9 66°	1.02

CN(C)CNc1cccc(N(C)C)c1:

conformer	shape	ΔE (kcal/mol)
1	C1-N2-C4-N5 173°; N2-C4-N5-C6 -85°; C4-N5-C6-C7 26°; C9-C10-N11-C12 -19°	0.00
2	C1-N2-C4-N5 178°; N2-C4-N5-C6 -64°; C4-N5-C6-C7 173°; C9-C10-N11-C12 -163°	0.08
3	C1-N2-C4-N5 176°; N2-C4-N5-C6 -63°; C4-N5-C6-C7 -12°; C9-C10-N11-C12 161°	0.53
4	C1-N2-C4-N5 71°; N2-C4-N5-C6 175°; C4-N5-C6-C7 17°; C9-C10-N11-C12 -166°	0.58
5	C1-N2-C4-N5 70°; N2-C4-N5-C6 -90°; C4-N5-C6-C7 146°; C9-C10-N11-C12 20°	0.60

CC(C)[C@H]1Oc2c[nH]cc2CC[C@]1(C)N:

conformer	shape	ΔE (kcal/mol)
1	C1-C2-C4-O5 -61°; C12-C13-N15-H34 52°	0.00
2	C1-C2-C4-O5 57°; C12-C13-N15-H34 62°	0.09
3	C1-C2-C4-O5 58°; C12-C13-N15-H34 -85°	0.27
4	C1-C2-C4-O5 85°; C12-C13-N15-H34 -65°	0.33
5	C1-C2-C4-O5 -177°; C12-C13-N15-H34 -58°	0.44

CC#CC1=CCC[C@H]1C#CC:

conformer	shape	ΔE (kcal/mol)
1	differs in other angles	0.00
2	differs in other angles	0.13

CC(=O)C/C=C/OCCC(=O)O:

conformer	shape	ΔE (kcal/mol)
1	C1-C2-C4-C5 174°; C2-C4-C5-C6 -119°; C5-C6-O7-C8 -13°; C6-O7-C8-C9 -88°; O7-C8-C9-C10 64°; hydrogen bond O12-H···O3 1.91 Å	0.00
2	C1-C2-C4-C5 109°; C2-C4-C5-C6 -106°; C5-C6-O7-C8 -15°; C6-O7-C8-C9 -82°; O7-C8-C9-C10 70°; hydrogen bond O12-H···O3 2.06 Å	0.38
3	C1-C2-C4-C5 -81°; C2-C4-C5-C6 116°; C5-C6-O7-C8 2°; C6-O7-C8-C9 176°; O7-C8-C9-C10 -71°	1.05
4	C1-C2-C4-C5 -78°; C2-C4-C5-C6 116°; C5-C6-O7-C8 4°; C6-O7-C8-C9 175°; O7-C8-C9-C10 -70°	1.06
5	C1-C2-C4-C5 -72°; C2-C4-C5-C6 -108°; C5-C6-O7-C8 -2°; C6-O7-C8-C9 -179°; O7-C8-C9-C10 180°	1.70

CC(=O)C/C=C\OCCC(=O)O:

conformer	shape	ΔE (kcal/mol)
1	C1-C2-C4-C5 -171°; C2-C4-C5-C6 66°; C5-C6-O7-C8 -150°; C6-O7-C8-C9 75°; O7-C8-C9-C10 -78°; hydrogen bond O12-H···O3 1.82 Å	0.00
2	C1-C2-C4-C5 79°; C2-C4-C5-C6 -98°; C5-C6-O7-C8 -180°; C6-O7-C8-C9 -170°; O7-C8-C9-C10 68°	0.73
3	C1-C2-C4-C5 79°; C2-C4-C5-C6 -103°; C5-C6-O7-C8 -165°; C6-O7-C8-C9 -179°; O7-C8-C9-C10 180°	1.46
4	C1-C2-C4-C5 -79°; C2-C4-C5-C6 101°; C5-C6-O7-C8 -179°; C6-O7-C8-C9 -170°; O7-C8-C9-C10 71°	1.47